# Bonds broken and formed, calculated (gas phase, 298.15 K, bond dissociation enthalpies in kcal/mol, machine-learned potential, ±0.5 kcal/mol)

O=C1C=CC=CC1 + Cl (hydrogen chloride) → O=C1C=CC=CC1Cl + [H][H] (hydrogen); broken C-H in O=C1C=CC=CC1 69.5, Cl-H in Cl (hydrogen chloride) 103.0; formed C-Cl in O=C1C=CC=CC1Cl 49.1, H-H in [H][H] (hydrogen) 104.1; ΔH 172.5 - 153.2 = 19.3 kcal/mol

CCNS(=O)(=O)CN + CCl (chloromethane) → CC (ethane) + NCS(=O)(=O)NCCl; broken C-C in CCNS(=O)(=O)CN 86.0, C-Cl in CCl (chloromethane) 83.6; formed C-C in CC (ethane) 90.0, C-Cl in NCS(=O)(=O)NCCl 81.4; ΔH 169.6 - 171.4 = -1.8 kcal/mol

N#CN1CCN(F)CC1 + ClCl (chlorine) → Cl (hydrogen chloride) + N#CN1CCN(F)C(Cl)C1; broken H-C in N#CN1CCN(F)CC1 97.6, Cl-Cl in ClCl (chlorine) 57.8; formed H-Cl in Cl (hydrogen chloride) 103.0, C-Cl in N#CN1CCN(F)C(Cl)C1 81.3; ΔH 155.4 - 184.3 = -28.9 kcal/mol

Nc1ncc(Br)cn1 + F (hydrogen fluoride) → Fc1ncc(Br)cn1 + N (ammonia); broken C-N in Nc1ncc(Br)cn1 112.1, F-H in F (hydrogen fluoride) 136.3; formed C-F in Fc1ncc(Br)cn1 129.2, N-H in N (ammonia) 107.2; ΔH 248.4 - 236.4 = 12.0 kcal/mol